## Reaction energies, computed (isolated molecules, 298.15 K, ±0.5 kcal/mol)

{"reaction": "NC(=O)C=CCCl + C → C=CCCl + CC(N)=O", "reaction_enthalpy_kcal_per_mol": 5.4, "gibbs_energy_of_reaction_kcal_per_mol": 2.8}
{"reaction": "NC(=O)C=CCCl + O → NC(=O)CC(O)CCl", "reaction_enthalpy_kcal_per_mol": -13.8, "gibbs_energy_of_reaction_kcal_per_mol": -1.2}
{"reaction": "NC(=O)C=CCCl + C → CC=CC(N)=O + CCl", "reaction_enthalpy_kcal_per_mol": 2.7, "gibbs_energy_of_reaction_kcal_per_mol": 1.1}
{"reaction": "NC(=O)C=CCCl + Br → NC(=O)C(Br)CCCl", "reaction_enthalpy_kcal_per_mol": -15.5, "gibbs_energy_of_reaction_kcal_per_mol": -3.7}
{"reaction": "NC(=O)C=CCCl + Cl → NC(=O)C(Cl)CCCl", "reaction_enthalpy_kcal_per_mol": -14.2, "gibbs_energy_of_reaction_kcal_per_mol": -2.5}
{"reaction": "NC(=O)C=CCCl + ClCl → NC(=O)C=CC(Cl)Cl + Cl", "reaction_enthalpy_kcal_per_mol": -25.2, "gibbs_energy_of_reaction_kcal_per_mol": -24.7}
{"reaction": "NC(=O)C=CCCl + Cl → NC(=O)CC(Cl)CCl", "reaction_enthalpy_kcal_per_mol": -14.8, "gibbs_energy_of_reaction_kcal_per_mol": -3.3}
{"reaction": "NC(=O)C=CCCl + [H][H] → NC(=O)CCCCl", "reaction_enthalpy_kcal_per_mol": -30.1, "gibbs_energy_of_reaction_kcal_per_mol": -20.8}
{"reaction": "NC(=O)C=CCF + Br → NC(=O)CC(Br)CF", "reaction_enthalpy_kcal_per_mol": -16.2, "gibbs_energy_of_reaction_kcal_per_mol": -5.0}
{"reaction": "NC(=O)C=CCF + C → C=CCF + CC(N)=O", "reaction_enthalpy_kcal_per_mol": 5.9, "gibbs_energy_of_reaction_kcal_per_mol": 3.4}
{"reaction": "NC(=O)C=CCF + Br → NC(=O)C(Br)CCF", "reaction_enthalpy_kcal_per_mol": -15.3, "gibbs_energy_of_reaction_kcal_per_mol": -3.7}
{"reaction": "NC(=O)C=CCF + ClCl → NC(=O)C=CC(F)Cl + Cl", "reaction_enthalpy_kcal_per_mol": -29.2, "gibbs_energy_of_reaction_kcal_per_mol": -28.4}
{"reaction": "NC(=O)C=CCF + Cl → NC(=O)C(Cl)CCF", "reaction_enthalpy_kcal_per_mol": -13.8, "gibbs_energy_of_reaction_kcal_per_mol": -2.4}
{"reaction": "NC(=O)C=CCF + C → CC=CC(N)=O + CF", "reaction_enthalpy_kcal_per_mol": 4.3, "gibbs_energy_of_reaction_kcal_per_mol": 2.7}
{"reaction": "NC(=O)C=CCF + C=CC=C → NC(=O)C1CC=CCC1CF", "reaction_enthalpy_kcal_per_mol": -40.4, "gibbs_energy_of_reaction_kcal_per_mol": -24.7}
{"reaction": "NC(=O)C=CCF + Cl → NC(=O)CC(Cl)CF", "reaction_enthalpy_kcal_per_mol": -14.3, "gibbs_energy_of_reaction_kcal_per_mol": -3.3}